Molecules relaxed and distorted, computed positions (Å). Atoms in the order of the SMILES, hydrogens last

# CS(=O)(=O)c1cc(-c2ccc(Cl)cc2)no1

Relaxed:
atom x y z
C1 1.763 -3.477 2.342
S2 1.599 -1.812 2.888
O3 2.854 -1.142 2.756
O4 0.883 -1.809 4.122
C5 0.565 -1.109 1.645
C6 0.791 -0.071 0.811
C7 -0.431 0.026 0.079
C8 -0.789 0.977 -0.978
C9 0.075 2.021 -1.307
C10 -0.257 2.928 -2.306
C11 -1.462 2.783 -2.976
Cl12 -1.883 3.903 -4.223
C13 -2.339 1.749 -2.662
C14 -1.999 0.850 -1.665
N15 -1.287 -0.897 0.461
O16 -0.659 -1.623 1.466
H17 2.389 -3.971 3.082
H18 0.777 -3.931 2.312
H19 2.241 -3.486 1.366
H20 1.688 0.515 0.741
H21 1.012 2.139 -0.782
H22 0.409 3.739 -2.561
H23 -3.272 1.656 -3.197
H24 -2.670 0.043 -1.412

9647 meV higher:
atom x y z
C1 1.784 -3.521 2.190
S2 1.546 -1.884 2.879
O3 3.005 -1.076 2.731
O4 0.754 -1.668 3.901
C5 0.587 -0.981 1.630
C6 0.749 -0.120 0.821
C7 -0.423 0.116 0.015
C8 -0.899 1.054 -0.977
C9 0.194 1.886 -1.195
C10 -0.158 2.947 -2.234
C11 -1.343 2.676 -2.755
Cl12 -1.960 3.737 -4.380
C13 -2.299 1.814 -2.606
C14 -2.136 1.040 -1.562
N15 -1.230 -0.815 0.489
O16 -0.577 -1.310 1.568
H17 2.426 -4.072 3.115
H18 0.812 -3.991 2.285
H19 2.121 -3.589 1.198
H20 1.708 0.603 0.782
H21 0.988 2.024 -0.803
H22 0.348 3.797 -2.518
H23 -3.385 1.602 -3.321
H24 -2.562 0.110 -1.558

# O=C[C@@H](/C=C\O)C(F)F

Relaxed:
atom x y z
O1 -1.714 0.223 -1.480
C2 -1.450 0.223 -0.297
C3 -0.187 -0.434 0.220
C4 0.987 0.481 -0.028
C5 1.437 0.764 -1.256
O6 0.908 0.345 -2.422
C7 -0.303 -0.788 1.681
F8 -1.383 -1.593 1.869
F9 -0.513 0.333 2.421
H10 -2.096 0.738 0.426
H11 -0.060 -1.365 -0.338
H12 1.486 0.929 0.818
H13 2.321 1.368 -1.400
H14 -0.012 0.069 -2.289
H15 0.576 -1.295 2.075

238 meV higher:
atom x y z
O1 -1.684 0.244 -1.490
C2 -1.430 0.197 -0.281
C3 -0.192 -0.450 0.230
C4 0.984 0.469 0.002
C5 1.442 0.773 -1.279
O6 0.927 0.365 -2.423
C7 -0.298 -0.794 1.678
F8 -1.340 -1.596 1.860
F9 -0.524 0.335 2.424
H10 -2.108 0.784 0.429
H11 -0.079 -1.392 -0.347
H12 1.477 0.985 0.846
H13 2.345 1.404 -1.403
H14 -0.004 0.069 -2.279
H15 0.558 -1.294 2.090